Heats of reaction, calculated (gas phase, 298.15 K, ±0.5 to 1.1 kcal/mol)

reaction: type | heat of reaction (kcal/mol) | Gibbs energy of reaction (kcal/mol)
CSc1cc2[nH]c(C)nc2cc1Cl + Cl ⇌ CSc1ccc2nc(C)[nH]c2c1 + ClCl: reverse of the chlorination of the aromatic ring | 28.1 | 27.4
Cc1ccc(C2C=CC(Cl)(C#N)C=C2)cc1 + Cl ⇌ Cc1ccc(C2C=CC(C#N)C=C2)cc1 + ClCl: reverse of the chlorination of a saturated carbon | 26.5 | 25.8
CC[N+](=O)[O-] + COC(=O)CNC=O ⇌ COC(=O)CNC(=O)C[N+](=O)[O-] + C: reverse of the exchange of groups with methane | -3.9 | -0.9
OCCC(Br)C(F)F ⇌ O=CCC(Br)C(F)F + [H][H]: reverse of the hydrogenation of the C=O bond | 18.7 | 10.0
OCc1cc2c(Br)cccc2cc1Cl + Cl ⇌ OCc1ccc2cccc(Br)c2c1 + ClCl: reverse of the chlorination of the aromatic ring | 29.2 | 28.2
CC(C)C + CCCCCBr ⇌ CC(C)(C)CCCCBr + C: reverse of the exchange of groups with methane | -4.4 | -2.0
O=C(O)COCCCBr ⇌ C=CCOCC(=O)O + Br: reverse of the addition of hydrogen bromide to the C=C bond | 18.0 | 7.2
C#CC(=O)C(=O)OCc1ccccc1 + [H][H] ⇌ C#CC(O)C(=O)OCc1ccccc1: reverse of the loss of hydrogen from the alcohol | -22.9 | -13.9
CC(O)c1c[nH]c(C2CC2)n1 ⇌ CC(=O)c1c[nH]c(C2CC2)n1 + [H][H]: reverse of the hydrogenation of the C=O bond | 11.0 | 2.0
C#CC1CC(C(=O)O)CCC1C + O=CO ⇌ C#CC1CC(C(=O)O)CCC1C(=O)O + C: reverse of the exchange of groups with methane | -7.8 | -6.0
CC=O + CCCC(=O)Br ⇌ CC(=O)CCC(=O)Br + C: reverse of the exchange of groups with methane | -10.2 | -7.7
COC(=O)c1c(Cc2ccccc2)ccc(S)c1[N+](=O)[O-] + O ⇌ COC(=O)c1cc(S)ccc1Cc1ccccc1 + O[N+](=O)[O-]: reverse of the nitration of the aromatic ring with nitric acid | 25.0 | 22.7